Computed conformers (gas phase, atoms numbered as in the SMILES, hydrogens last, from a machine-learned potential, ±0.1 kcal/mol)

**CCCSC(=O)CC(C)=O**

{"conformer": "1", "shape": "C1-C2-C3-S4 -179°; C2-C3-S4-C5 81°; C3-S4-C5-O6 1°; S4-C5-C7-C8 113°; C5-C7-C8-C9 76°", "relative_energy_kcal_per_mol": 0.00}
{"conformer": "2", "shape": "C1-C2-C3-S4 -66°; C2-C3-S4-C5 98°; C3-S4-C5-O6 0°; S4-C5-C7-C8 -115°; C5-C7-C8-C9 -77°", "relative_energy_kcal_per_mol": 0.44}
{"conformer": "3", "shape": "C1-C2-C3-S4 -179°; C2-C3-S4-C5 82°; C3-S4-C5-O6 0°; S4-C5-C7-C8 -178°; C5-C7-C8-C9 -72°", "relative_energy_kcal_per_mol": 0.86}
{"conformer": "4", "shape": "C1-C2-C3-S4 179°; C2-C3-S4-C5 176°; C3-S4-C5-O6 0°; S4-C5-C7-C8 -111°; C5-C7-C8-C9 -77°", "relative_energy_kcal_per_mol": 1.04}
{"conformer": "5", "shape": "C1-C2-C3-S4 66°; C2-C3-S4-C5 84°; C3-S4-C5-O6 1°; S4-C5-C7-C8 -180°; C5-C7-C8-C9 -66°", "relative_energy_kcal_per_mol": 1.11}

**CCCSC(=O)CC1CCC1**

{"conformer": "1", "shape": "C1-C2-C3-S4 67°; C2-C3-S4-C5 85°; C3-S4-C5-O6 0°; S4-C5-C7-C8 -108°; C5-C7-C8-C9 70°", "relative_energy_kcal_per_mol": 0.00}
{"conformer": "2", "shape": "C1-C2-C3-S4 180°; C2-C3-S4-C5 81°; C3-S4-C5-O6 0°; S4-C5-C7-C8 -99°; C5-C7-C8-C9 -171°", "relative_energy_kcal_per_mol": 0.07}
{"conformer": "3", "shape": "C1-C2-C3-S4 -178°; C2-C3-S4-C5 82°; C3-S4-C5-O6 1°; S4-C5-C7-C8 170°; C5-C7-C8-C9 -174°", "relative_energy_kcal_per_mol": 0.12}
{"conformer": "4", "shape": "C1-C2-C3-S4 67°; C2-C3-S4-C5 84°; C3-S4-C5-O6 0°; S4-C5-C7-C8 168°; C5-C7-C8-C9 -173°", "relative_energy_kcal_per_mol": 0.31}
{"conformer": "5", "shape": "C1-C2-C3-S4 180°; C2-C3-S4-C5 81°; C3-S4-C5-O6 0°; S4-C5-C7-C8 -91°; C5-C7-C8-C9 -169°", "relative_energy_kcal_per_mol": 0.67}

**CCCSC(=O)CCC(=O)O**

{"conformer": "1", "shape": "C1-C2-C3-S4 -180°; C2-C3-S4-C5 80°; C3-S4-C5-O6 2°; S4-C5-C7-C8 -167°; C5-C7-C8-C9 67°", "relative_energy_kcal_per_mol": 0.00}
{"conformer": "2", "shape": "C1-C2-C3-S4 -180°; C2-C3-S4-C5 81°; C3-S4-C5-O6 1°; S4-C5-C7-C8 177°; C5-C7-C8-C9 179°", "relative_energy_kcal_per_mol": 0.78}
{"conformer": "3", "shape": "C1-C2-C3-S4 66°; C2-C3-S4-C5 84°; C3-S4-C5-O6 -1°; S4-C5-C7-C8 161°; C5-C7-C8-C9 177°", "relative_energy_kcal_per_mol": 0.96}
{"conformer": "4", "shape": "C1-C2-C3-S4 -179°; C2-C3-S4-C5 179°; C3-S4-C5-O6 0°; S4-C5-C7-C8 166°; C5-C7-C8-C9 -67°", "relative_energy_kcal_per_mol": 1.02}

**CCCSC(=O)CCC(C)=O**

{"conformer": "1", "shape": "C1-C2-C3-S4 -179°; C2-C3-S4-C5 80°; C3-S4-C5-O6 2°; S4-C5-C7-C8 -166°; C5-C7-C8-C9 66°", "relative_energy_kcal_per_mol": 0.00}
{"conformer": "2", "shape": "C1-C2-C3-S4 66°; C2-C3-S4-C5 82°; C3-S4-C5-O6 3°; S4-C5-C7-C8 -178°; C5-C7-C8-C9 -67°", "relative_energy_kcal_per_mol": 0.07}
{"conformer": "3", "shape": "C1-C2-C3-S4 66°; C2-C3-S4-C5 82°; C3-S4-C5-O6 1°; S4-C5-C7-C8 -168°; C5-C7-C8-C9 66°", "relative_energy_kcal_per_mol": 0.21}
{"conformer": "4", "shape": "C1-C2-C3-S4 -65°; C2-C3-S4-C5 99°; C3-S4-C5-O6 1°; S4-C5-C7-C8 -170°; C5-C7-C8-C9 66°", "relative_energy_kcal_per_mol": 0.35}
{"conformer": "5", "shape": "C1-C2-C3-S4 180°; C2-C3-S4-C5 -82°; C3-S4-C5-O6 1°; S4-C5-C7-C8 -163°; C5-C7-C8-C9 -178°", "relative_energy_kcal_per_mol": 1.04}